# Enthalpies of homolysis of CC(=O)Oc1cc(N(C)C)cc(S(C)(=O)=O)n1 (calculated, gas phase, 298.15 K, ±0.6 kcal/mol)

bond: radicals formed | enthalpy of homolysis (kcal/mol)
C-H: CC(=O)Oc1cc(N(C)C)[c]c(S(C)(=O)=O)n1 + [H] | 115.3
C-H: CC(=O)Oc1[c]c(N(C)C)cc(S(C)(=O)=O)n1 + [H] | 112.8
C-H: [CH2]S(=O)(=O)c1cc(N(C)C)cc(OC(C)=O)n1 + [H] | 104.7
C-N: CC(=O)Oc1c[c]cc(S(C)(=O)=O)n1 + C[N]C | 100.5
C-O: CC([O])=O + CN(C)c1c[c]nc(S(C)(=O)=O)c1 | 99.8
C-H: [CH2]C(=O)Oc1cc(N(C)C)cc(S(C)(=O)=O)n1 + [H] | 98.6
C-C: [CH3] + CN(C)c1cc(O[C]=O)nc(S(C)(=O)=O)c1 | 92.9
C-H: [CH2]N(C)c1cc(OC(C)=O)nc(S(C)(=O)=O)c1 + [H] | 91.3
C-O: C[C]=O + CN(C)c1cc([O])nc(S(C)(=O)=O)c1 | 82.2
C-S: CC(=O)Oc1cc(N(C)C)c[c]n1 + C[S](=O)=O | 79.1
C-N: C[N]c1cc(OC(C)=O)nc(S(C)(=O)=O)c1 + [CH3] | 77.3
C-S: CC(=O)Oc1cc(N(C)C)cc([S](=O)=O)n1 + [CH3] | 73.6